Bonds broken and formed (computed, gas phase, 298.15 K, bond dissociation enthalpies in kJ/mol, ±2 kJ/mol):

COC(CC(N)=O)=NCCCl + CCl -> CN=C(CC(N)=O)OC + ClCCCl
Broken: N-C in COC(CC(N)=O)=NCCCl 342.5, C-Cl in CCl 349.7
Formed: N-C in CN=C(CC(N)=O)OC 334.7, C-Cl in ClCCCl 350.0
ΔH = 692.2 - 684.7 = 7.5 kJ/mol